Reaction thermochemistry (calculated, gas phase, 298.15 K, machine-learned potential, ±4 kJ/mol)

| reaction | heat of reaction (kJ/mol) |
| --- | --- |
| c1ccc2cc3scnc3cc2c1 + nitric acid, O[N+](=O)[O-] -> O=[N+]([O-])c1c2ccccc2cc2ncsc12 + water, O | -96.5 |
| c1ccc2cc3scnc3cc2c1 + chlorine, ClCl -> Clc1cccc2cc3scnc3cc12 + hydrogen chloride, Cl | -121.5 |
| c1ccc2cc3scnc3cc2c1 + chlorine, ClCl -> Clc1c2ccccc2cc2ncsc12 + hydrogen chloride, Cl | -121.5 |
| c1ccc2cc3scnc3cc2c1 + nitric acid, O[N+](=O)[O-] -> O=[N+]([O-])c1cccc2cc3scnc3cc12 + water, O | -109.8 |
| SC1CCCC(Cc2ccccc2)C1 + chlorine, ClCl -> SC1CCCC(Cl)(Cc2ccccc2)C1 + hydrogen chloride, Cl | -138.8 |
| SC1CCCC(Cc2ccccc2)C1 + nitric acid, O[N+](=O)[O-] -> O=[N+]([O-])c1ccc(CC2CCCC(S)C2)cc1 + water, O | -129.6 |
| SC1CCCC(Cc2ccccc2)C1 + chlorine, ClCl -> SC1CCCC(Cc2ccc(Cl)cc2)C1 + hydrogen chloride, Cl | -122.0 |
| SC1CCCC(Cc2ccccc2)C1 + nitric acid, O[N+](=O)[O-] -> O=[N+]([O-])c1ccccc1CC1CCCC(S)C1 + water, O | -113.0 |
| CN(Cc1ccccc1)C(=O)CC(N)=O + chlorine, ClCl -> CN(C(=O)CC(N)=O)C(Cl)c1ccccc1 + hydrogen chloride, Cl | -122.5 |
| CN(Cc1ccccc1)C(=O)CC(N)=O + chlorine, ClCl -> CN(Cc1cccc(Cl)c1)C(=O)CC(N)=O + hydrogen chloride, Cl | -121.2 |
| CN(Cc1ccccc1)C(=O)CC(N)=O + methane, C -> CN(C)C(=O)CC(N)=O + toluene, Cc1ccccc1 | 19.9 |
| CN(Cc1ccccc1)C(=O)CC(N)=O + chlorine, ClCl -> CN(Cc1ccccc1Cl)C(=O)CC(N)=O + hydrogen chloride, Cl | -121.3 |